Heats of reaction (calculated, gas phase, 298.15 K, ±0.03 eV)

reaction	type	heat of reaction (eV)
COC(=O)CCC(C)Br + ClCl → CC(Br)CCC(=O)OCCl + Cl	chlorination of a saturated carbon	-1.169
COC(=O)CCC(C)Br → C=CCCC(=O)OC + Br	loss of hydrogen bromide	0.904
COC(=O)CCC(C)Br + N → COC(=O)CCC(C)N + Br	exchange of bromine for amino	0.241
COC(=O)CCC(C)Br + ClCl → COC(=O)CCC(Br)CCl + Cl	chlorination of a saturated carbon	-1.152
COC(=O)CCC(C)Br + C → CCCC(C)Br + COC=O	exchange of groups with methane	0.460
COC(=O)CCC(C)Br + C → CC(C)Br + CCC(=O)OC	exchange of groups with methane	0.158
COC(=O)CCC(C)Br + O → CC(Br)CCC(=O)O + CO	hydrolysis of the C(=O)-O bond	0.215
COC(=O)CCC(C)Br + Cl → COC(=O)CCC(C)Cl + Br	exchange of bromine for chlorine	0.081
C=C(C)CSCN + Br → CC(CBr)CSCN	addition of hydrogen bromide to the C=C bond	-0.597
C=C(C)CSCN + Br → CC(C)(Br)CSCN	addition of hydrogen bromide to the C=C bond	-0.769
C=C(C)CSCN + ClCl → C=C(C)CSC(N)Cl + Cl	chlorination of a saturated carbon	-1.343
C=C(C)CSCN + ClCl → C=C(C)C(Cl)SCN + Cl	chlorination of a saturated carbon	-1.180
C=C(C)CSCN + O → CC(CO)CSCN	addition of water to the C=C bond	-0.300
C=C(C)CSCN + O → CC(C)(O)CSCN	addition of water to the C=C bond	-0.547
C=C(C)CSCN + Cl → CC(CCl)CSCN	addition of hydrogen chloride to the C=C bond	-0.519
C=C(C)CSCN + [H][H] → CC(C)CSCN	hydrogenation of the C=C bond	-1.196
C=CC(Cl)CC[N+](=O)[O-] + O → C=CC(O)CC[N+](=O)[O-] + Cl	exchange of chlorine for hydroxyl	0.171
C=CC(Cl)CC[N+](=O)[O-] + C → C=C + CC(Cl)CC[N+](=O)[O-]	exchange of groups with methane	0.153
C=CC(Cl)CC[N+](=O)[O-] + ClCl → C=CC(Cl)(Cl)CC[N+](=O)[O-] + Cl	chlorination of a saturated carbon	-1.131
C=CC(Cl)CC[N+](=O)[O-] + O → O=[N+]([O-])CCC(Cl)CCO	addition of water to the C=C bond	-0.437
C=CC(Cl)CC[N+](=O)[O-] + C → C=CC + O=[N+]([O-])CCCCl	exchange of groups with methane	0.193
C=CC(Cl)CC[N+](=O)[O-] + Cl → CC(Cl)C(Cl)CC[N+](=O)[O-]	addition of hydrogen chloride to the C=C bond	-0.743
C=CC(Cl)CC[N+](=O)[O-] + Cl → O=[N+]([O-])CCC(Cl)CCCl	addition of hydrogen chloride to the C=C bond	-0.658
C=CC(Cl)CC[N+](=O)[O-] + O → CC(O)C(Cl)CC[N+](=O)[O-]	addition of water to the C=C bond	-0.587
CC(C)c1cccc(NC(=O)CCO)c1 → CC(C)c1cccc(NC(=O)CC=O)c1 + [H][H]	loss of hydrogen from the alcohol	0.825
CC(C)c1cccc(NC(=O)CCO)c1 + ClCl → CC(C)c1cccc(NC(=O)C(Cl)CO)c1 + Cl	chlorination of a saturated carbon	-1.252
CC(C)c1cccc(NC(=O)CCO)c1 + O[N+](=O)[O-] → CC(C)c1ccc([N+](=O)[O-])c(NC(=O)CCO)c1 + O	nitration of the aromatic ring with nitric acid	-1.349
CC(C)c1cccc(NC(=O)CCO)c1 + ClCl → CC(C)c1cc(Cl)cc(NC(=O)CCO)c1 + Cl	chlorination of the aromatic ring	-1.265
CC(C)c1cccc(NC(=O)CCO)c1 + ClCl → CC(C)c1cccc(NC(=O)CC(O)Cl)c1 + Cl	chlorination of a saturated carbon	-1.486
CC(C)c1cccc(NC(=O)CCO)c1 + C → CC(C)c1cccc(NC=O)c1 + CCCO	exchange of groups with methane	0.488
CC(C)c1cccc(NC(=O)CCO)c1 + C → CCC(=O)Nc1cccc(C(C)C)c1 + CO	exchange of groups with methane	0.352
CC(C)c1cccc(NC(=O)CCO)c1 + O[N+](=O)[O-] → CC(C)c1cc(NC(=O)CCO)cc([N+](=O)[O-])c1 + O	nitration of the aromatic ring with nitric acid	-1.331